Enthalpies of isomers of C11H14FNS, computed (isolated molecules, 298.15 K, ±0.01 eV)

isomer: enthalpy above the lowest of these (eV)
CS/C=C\N(C)Cc1ccc(F)cc1: 0.122
CS/C=C/N(C)Cc1ccc(F)cc1: 0.000